Calculated positions (bohr), molecules relaxed and distorted. Atoms in the order of the SMILES, hydrogens last

C#CCSCC(C)(C)C

Relaxed:
atom x y z
C1 -0.856 -4.581 5.567
C2 -1.490 -2.442 5.099
C3 -2.209 0.134 4.462
S4 -3.717 0.413 1.385
C5 -1.411 -1.058 -0.666
C6 0.583 0.665 -1.873
C7 2.113 2.054 0.135
C8 2.342 -1.030 -3.414
C9 -0.684 2.578 -3.618
H10 -0.322 -6.462 6.008
H11 -0.573 1.373 4.578
H12 -3.620 0.826 5.791
H13 -2.528 -1.946 -2.156
H14 -0.520 -2.578 0.409
H15 0.922 3.370 1.182
H16 2.968 0.730 1.466
H17 3.628 3.139 -0.748
H18 3.762 0.101 -4.391
H19 3.321 -2.375 -2.197
H20 1.289 -2.096 -4.832
H21 0.730 3.788 -4.506
H22 -1.991 3.773 -2.568
H23 -1.736 1.624 -5.114

0.2540 hartree higher:
atom x y z
C1 -0.665 -4.449 5.829
C2 -1.489 -2.279 4.828
C3 -2.375 0.103 4.374
S4 -3.773 0.063 1.459
C5 -1.732 -0.974 -0.959
C6 0.639 0.568 -1.949
C7 2.131 2.272 -0.009
C8 2.211 -1.222 -3.547
C9 -0.527 2.364 -4.035
H10 -0.574 -6.541 5.766
H11 -0.435 1.378 4.408
H12 -3.599 0.771 5.578
H13 -2.429 -2.131 -1.817
H14 -0.664 -2.490 0.303
H15 0.717 2.990 1.081
H16 3.091 0.615 1.184
H17 3.828 3.137 -0.623
H18 3.848 -0.342 -4.346
H19 3.149 -2.563 -2.284
H20 1.545 -2.248 -4.947
H21 0.653 3.888 -4.671
H22 -1.707 3.647 -2.730
H23 -1.971 1.905 -4.931

CC(=O)[C@@H]1C=C[C@H](CC#N)C=C1

Relaxed:
atom x y z
C1 -2.162 -3.035 3.136
C2 -3.661 -2.687 0.754
O3 -5.884 -3.207 0.602
C4 -2.309 -1.533 -1.545
C5 0.386 -2.351 -1.813
C6 2.331 -0.758 -1.954
C7 2.073 2.060 -1.838
C8 3.784 3.191 0.235
C9 3.080 2.316 2.760
N10 2.494 1.605 4.742
C11 -0.617 2.880 -1.505
C12 -2.563 1.288 -1.382
H13 -3.417 -3.573 4.664
H14 -0.746 -4.505 2.853
H15 -1.135 -1.314 3.612
H16 -3.408 -2.201 -3.165
H17 0.739 -4.365 -1.932
H18 4.228 -1.500 -2.173
H19 2.792 2.860 -3.610
H20 5.749 2.673 -0.105
H21 3.665 5.247 0.207
H22 -0.959 4.896 -1.381
H23 -4.464 2.015 -1.157

0.0506 hartree higher:
atom x y z
C1 -2.118 -2.963 3.164
C2 -3.671 -2.710 0.787
O3 -5.879 -3.257 0.569
C4 -2.226 -1.423 -1.476
C5 0.447 -2.469 -1.722
C6 2.296 -0.846 -1.959
C7 2.063 2.068 -1.760
C8 3.886 3.161 0.193
C9 3.107 2.306 2.791
N10 2.389 1.647 4.693
C11 -0.646 2.889 -1.442
C12 -2.750 1.206 -1.311
H13 -3.313 -3.595 4.772
H14 -0.723 -4.580 2.797
H15 -0.986 -1.183 3.655
H16 -3.577 -2.143 -3.117
H17 0.766 -4.413 -1.892
H18 4.175 -1.459 -2.153
H19 2.773 2.903 -3.529
H20 5.785 2.677 -0.183
H21 3.639 5.393 0.217
H22 -0.900 4.879 -1.439
H23 -4.407 2.163 -1.144